**Electron affinities of radicals (calculated, gas phase, 298.15 K, from a machine-learned potential, ±2 kJ/mol)**

| radical | anion | electron affinity (kJ/mol) |
| --- | --- | --- |
| C=C(C)C1C=C[C](C#N)C=C1 | C=C(C)C1C=C[C-](C#N)C=C1 | 176.8 |
| [C]#CC1C=CCC=C1 | [C-]#CC1C=CCC=C1 | 288.4 |
| [C]#CCC1C=CC(C#CC)C=C1 | [C-]#CCC1C=CC(C#CC)C=C1 | 292.9 |
| [C]#CC1C=CC(OC)C=C1 | [C-]#CC1C=CC(OC)C=C1 | 307.8 |
| [C]#CC1C=CC([N+](=O)[O-])C=C1 | [C-]#CC1C=CC([N+](=O)[O-])C=C1 | 330.7 |
| [C]#CC1C=CC(c2ccc([N+](=O)[O-])cc2)C=C1 | [C-]#CC1C=CC(c2ccc([N+](=O)[O-])cc2)C=C1 | 334.0 |
| [C]#CCC1C=CC(B(O)O)C=C1 | [C-]#CCC1C=CC(B(O)O)C=C1 | 351.1 |